## Geometry and vibrations (calculated, gas phase, Å, at the energy minimum)

### C#CC[C@@H](C=C)C[C@H](C=C)CCl, C11H15Cl

Frequencies (harmonic, cm-1): 31, 46, 70, 77, 82, 96, 114, 168, 200, 265, 292, 304, 315, 336, 354, 409, 467, 518, 543, 641, 649, 664, 710, 780, 816, 846, 876, 938, 944, 947, 960, 978, 1018, 1022, 1047, 1060, 1093, 1121, 1126, 1159, 1201, 1235, 1266, 1280, 1293, 1316, 1323, 1342, 1344, 1362, 1372, 1395, 1462, 1464, 1478, 1490, 1494, 1690, 1695, 2176, 3012, 3032, 3049, 3057, 3072, 3079, 3081, 3124, 3127, 3145, 3145, 3147, 3236, 3237, 3465
Zero-point energy: 6.185 eV
Entropy at 298.15 K (vibrations below 60 cm^-1 counted as 60): 503.7 J/(mol K)
Rotational constants (GHz): 1.143, 0.410, 0.358

27
C11H15Cl
H 1.1562 0.8398 -1.9309
C 0.7693 0.3888 0.8037
C -1.4677 2.9252 -0.9630
C -0.5536 -0.2461 -2.4577
H -1.2181 0.4160 -0.0293
Cl 3.6225 -0.9744 1.3360
H 1.8198 -1.1731 2.8234
H -0.1988 -0.4888 -3.4490
C 2.0047 -1.5629 1.8244
H -0.6019 2.6606 0.9201
H 0.5463 2.8767 -0.3884
H -3.1490 3.6922 -2.2752
H -1.5318 -0.6105 -2.1721
H 0.4683 0.7449 1.7949
H 1.1792 -1.5008 -0.1423
H 2.0736 -2.6455 1.8694
H 1.7427 0.8358 0.5881
C 0.1778 0.4833 -1.6179
C -0.2462 0.8708 -0.2343
C -2.3644 3.3293 -1.6597
C 0.9150 -1.1318 0.8511
H -0.7740 -1.4587 2.2349
C -0.3690 -1.7821 1.2794
C -1.0186 -2.7051 0.5720
H -0.6451 -3.0375 -0.3878
C -0.3986 2.3977 -0.1198
H -1.9387 -3.1439 0.9300

### CC(=O)CCC(=O)C(=O)CF, C7H9FO3

Frequencies (harmonic, cm-1): 32, 43, 68, 102, 105, 115, 159, 218, 244, 294, 338, 354, 422, 468, 535, 581, 608, 710, 770, 813, 886, 927, 946, 981, 1020, 1035, 1087, 1141, 1183, 1205, 1245, 1264, 1269, 1380, 1386, 1408, 1426, 1454, 1473, 1479, 1482, 1486, 1755, 1763, 1796, 3044, 3049, 3061, 3070, 3095, 3117, 3118, 3138, 3168
Zero-point energy: 4.173 eV
Entropy at 298.15 K (vibrations below 60 cm^-1 counted as 60): 459.3 J/(mol K)
Rotational constants (GHz): 1.937, 0.635, 0.580

20
C7H9FO3
H -1.3449 -0.3310 3.2174
H -1.6980 0.4216 -2.2839
H 1.4389 -0.4580 2.2299
C 0.4192 0.2853 -2.1819
H -2.1460 -1.6240 2.2853
H 0.5509 1.0187 1.9122
O 0.0779 1.9733 -0.5569
C 0.6269 0.9220 -0.8087
C -0.4757 -0.7258 1.3069
H -0.8482 1.8071 -2.9890
F -0.9225 0.1420 -4.1242
H -0.5779 -1.9033 3.0790
O -0.9085 -0.9465 0.1938
C 0.8131 0.0444 1.4915
C -1.1928 -1.1768 2.5471
C 1.5365 0.2173 0.1647
H 2.4256 0.8341 0.2998
H 1.8426 -0.7397 -0.2505
C -0.8404 0.7224 -2.8882
O 1.2231 -0.4832 -2.6440

### c1ccc(-c2cnccc2C2CC2)cc1, C14H13N

Frequencies (harmonic, cm-1): 38, 52, 82, 99, 132, 178, 251, 291, 322, 340, 411, 441, 492, 541, 554, 598, 627, 651, 712, 728, 763, 779, 786, 813, 829, 858, 862, 926, 933, 950, 957, 990, 996, 1006, 1013, 1024, 1054, 1060, 1079, 1083, 1098, 1100, 1129, 1173, 1184, 1200, 1202, 1218, 1239, 1255, 1288, 1312, 1339, 1354, 1400, 1436, 1474, 1479, 1512, 1522, 1542, 1594, 1624, 1637, 1654, 3145, 3149, 3156, 3162, 3173, 3177, 3181, 3191, 3195, 3198, 3208, 3232, 3245
Zero-point energy: 6.303 eV
Entropy at 298.15 K (vibrations below 60 cm^-1 counted as 60): 457.8 J/(mol K)
Rotational constants (GHz): 0.970, 0.495, 0.369

28
C14H13N
C -1.2456 -1.1045 1.8687
H -2.5727 -0.7349 -0.6502
C 0.7646 2.0504 -0.7179
C -0.4052 -0.5112 0.9219
C -0.5743 -1.9305 -3.1132
C -1.7332 -1.5249 -2.4618
C -1.6713 -1.0613 -1.1521
H -0.3123 2.0802 -0.7944
C 0.3737 0.8834 2.6950
H -0.5487 0.4928 4.5963
C -0.4956 0.2209 3.5501
H 1.6551 -1.3812 -0.6213
H 0.7356 3.2643 1.1378
C 1.3414 1.2565 0.4183
H 2.2797 0.7594 0.2101
C -0.4506 -0.9911 -0.4779
N -1.3063 -0.7635 3.1554
H 1.2890 2.0387 -1.6607
C 0.4333 0.5283 1.3497
H -1.8985 -1.9120 1.5584
C 1.3963 2.7582 0.4496
C 0.7067 -1.4069 -1.1399
H -0.6205 -2.2909 -4.1310
H 1.5493 -2.1996 -2.9428
H -2.6847 -1.5648 -2.9727
H 2.3541 3.2326 0.3027
H 0.9951 1.6856 3.0687
C 0.6457 -1.8738 -2.4468

### COC(=O)[C@@H]1CC[C@H](C)C1, C8H14O2

Frequencies (harmonic, cm-1): 19, 31, 111, 158, 174, 219, 236, 257, 308, 347, 397, 427, 519, 637, 676, 765, 808, 857, 881, 932, 937, 946, 977, 1009, 1042, 1071, 1085, 1138, 1160, 1186, 1187, 1213, 1232, 1246, 1256, 1288, 1318, 1324, 1346, 1357, 1394, 1400, 1417, 1479, 1489, 1493, 1496, 1504, 1506, 1509, 1511, 1791, 3008, 3027, 3028, 3036, 3060, 3063, 3087, 3097, 3102, 3109, 3112, 3128, 3144, 3177
Zero-point energy: 5.780 eV
Entropy at 298.15 K (vibrations below 60 cm^-1 counted as 60): 423.0 J/(mol K)
Rotational constants (GHz): 2.828, 0.737, 0.662

24
C8H14O2
O 0.6665 -2.5918 -0.3202
C 0.7650 0.4630 -0.3445
H 0.1439 3.9019 -0.4132
H -1.7078 -0.3015 1.6545
C 0.4233 2.9406 -0.8440
H -0.3082 -3.4328 -1.9489
C 0.4117 1.8443 0.2048
H 1.1011 -0.8535 1.3489
C -0.7762 0.2519 1.5662
H 1.0964 -4.3102 -1.2794
H 0.2116 0.3097 -1.2757
O -1.4775 -1.9555 -0.1510
C -0.3099 -1.7508 0.0675
C -0.9507 1.5895 0.8439
H -0.2877 2.7094 -1.6390
H 1.1236 2.0935 0.9991
H 1.8234 0.3354 -0.5638
C 0.2626 -0.5306 0.7344
C 0.2065 -3.7388 -1.0416
H -1.6969 1.4915 0.0507
H -0.4743 -4.3240 -0.4289
H -1.2720 2.3927 1.5062
H 1.4094 3.0492 -1.2958
H -0.3837 0.4169 2.5695

### C=CO[C@@H](/C=C/S)OC(C)=O, C7H10O3S

Frequencies (harmonic, cm-1): 37, 42, 53, 78, 87, 117, 132, 151, 241, 251, 282, 296, 348, 404, 501, 540, 581, 619, 658, 714, 793, 802, 865, 931, 942, 956, 960, 980, 989, 1035, 1073, 1142, 1164, 1206, 1273, 1274, 1315, 1346, 1375, 1407, 1413, 1444, 1480, 1487, 1682, 1705, 1800, 2705, 3067, 3096, 3143, 3172, 3172, 3181, 3183, 3186, 3278
Zero-point energy: 4.349 eV
Entropy at 298.15 K (vibrations below 60 cm^-1 counted as 60): 484.9 J/(mol K)
Rotational constants (GHz): 1.219, 0.492, 0.382

21
C7H10O3S
O 1.6707 1.2468 -1.0414
H -1.0575 -2.1597 0.7111
C 0.5102 0.5875 -3.0418
H 0.2473 2.1382 0.8196
O -0.9239 0.4441 1.1129
C 0.8041 0.6034 -1.5738
C 0.9096 -2.4235 1.4524
H -1.5826 3.6928 1.3193
H 0.5917 -0.4291 -3.4199
C -0.0845 -1.7259 0.9033
C 0.0933 -0.3030 0.5158
H -0.5119 0.9214 -3.2078
H 1.8715 -1.9595 1.6337
O -0.0471 -0.2163 -0.9130
H 1.2072 1.2390 -3.5558
H -0.3926 -4.3349 1.6024
S 0.8761 -4.0964 1.9537
C -1.7588 2.6299 1.3259
H -2.7454 2.2577 1.5552
H 1.0760 0.0834 0.7838
C -0.7533 1.8040 1.0645

### O=[N+]([O-])c1c[nH]c(-c2ccccc2)n1, C9H7N3O2

Frequencies (harmonic, cm-1): 8, 59, 92, 101, 191, 234, 298, 308, 403, 430, 480, 496, 568, 576, 622, 625, 700, 703, 718, 757, 787, 813, 835, 852, 934, 964, 992, 1008, 1013, 1017, 1047, 1095, 1100, 1122, 1176, 1204, 1249, 1318, 1335, 1355, 1400, 1407, 1441, 1492, 1521, 1563, 1591, 1610, 1636, 1661, 3170, 3190, 3200, 3210, 3216, 3307, 3670
Zero-point energy: 4.207 eV
Entropy at 298.15 K (vibrations below 60 cm^-1 counted as 60): 435.8 J/(mol K)
Rotational constants (GHz): 2.253, 0.344, 0.298

21
C9H7N3O2
C -3.0883 0.2245 0.5795
C 1.8125 -0.8239 -2.1081
H -4.0744 0.0636 0.1685
C 0.5200 -0.1737 -0.4305
C -0.5446 0.6366 1.6298
C -2.9418 0.7333 1.8646
H -0.2934 -0.8844 -2.2603
H -3.8146 0.9703 2.4557
C -1.6674 0.9377 2.3861
N 1.7516 -0.0054 0.0033
O 4.5679 -0.7582 -1.9650
N 0.5161 -0.6687 -1.7078
H -2.1059 -0.4702 -1.1811
N 3.9743 -0.3748 -0.9604
C -1.9662 -0.0772 -0.1824
H 2.1065 -1.1958 -3.0702
C 2.5353 -0.4047 -1.0271
O 4.4968 0.0203 0.0650
H -1.5482 1.3343 3.3840
C -0.6872 0.1267 0.3371
H 0.4511 0.7898 2.0195